## Vibrations, computed (gas phase, harmonic)

### C=C[C@@H](CCO)N/C=C\SC, C8H15NOS

Vibrational wavenumbers, cm⁻¹: 34, 46, 62, 67, 82, 101, 155, 187, 194, 228, 276, 304, 373, 378, 469, 498, 519, 560, 625, 690, 711, 728, 778, 826, 877, 892, 943, 948, 966, 975, 992, 1003, 1015, 1098, 1102, 1128, 1153, 1163, 1222, 1251, 1293, 1312, 1320, 1338, 1351, 1380, 1392, 1396, 1449, 1463, 1465, 1473, 1482, 1490, 1520, 1667, 1692, 2988, 3027, 3036, 3048, 3086, 3096, 3137, 3140, 3145, 3148, 3171, 3207, 3236, 3462, 3729
Zero-point energy: 584.7 kJ/mol
Entropy at 298.15 K (vibrations below 60 cm^-1 counted as 60): 491.8 J/(mol K)
Rotational constants (GHz): 1.095, 0.602, 0.428

### CC(=O)Oc1ccc2ccc(C=O)cc2n1, C12H9NO3

Vibrational wavenumbers, cm⁻¹: 16, 54, 66, 84, 90, 157, 168, 174, 279, 286, 321, 335, 379, 416, 482, 486, 502, 578, 598, 618, 636, 650, 689, 763, 786, 797, 801, 831, 861, 917, 925, 971, 986, 998, 1001, 1022, 1035, 1072, 1130, 1155, 1191, 1221, 1242, 1256, 1285, 1331, 1386, 1398, 1411, 1426, 1469, 1480, 1487, 1488, 1548, 1622, 1650, 1670, 1754, 1824, 2940, 3068, 3144, 3182, 3185, 3186, 3190, 3211, 3224
Zero-point energy: 488.0 kJ/mol
Entropy at 298.15 K (vibrations below 60 cm^-1 counted as 60): 490.7 J/(mol K)
Rotational constants (GHz): 1.572, 0.247, 0.223